Computed conformers (gas phase, atoms numbered as in the SMILES, hydrogens last, ±0.4 kJ/mol)

CCCNc1cccc(SC)c1:

conformer,shape,relative energy (kJ/mol)
1,C1-C2-C3-N4 -178°; C2-C3-N4-C5 -174°; C3-N4-C5-C6 166°; C8-C9-S10-C11 1°,0.00
2,C1-C2-C3-N4 -179°; C2-C3-N4-C5 -175°; C3-N4-C5-C6 -18°; C8-C9-S10-C11 -2°,1.16
3,C1-C2-C3-N4 63°; C2-C3-N4-C5 90°; C3-N4-C5-C6 -16°; C8-C9-S10-C11 -3°,3.62
4,C1-C2-C3-N4 179°; C2-C3-N4-C5 173°; C3-N4-C5-C6 -165°; C8-C9-S10-C11 127°,4.72
5,C1-C2-C3-N4 -179°; C2-C3-N4-C5 -174°; C3-N4-C5-C6 -18°; C8-C9-S10-C11 -123°,5.23

OB(O)n1cc(C(F)F)nn1:

conformer,shape,relative energy (kJ/mol)
1,H12-O1-B2-O3 0°; O1-B2-O3-H13 -180°; O1-B2-N4-C5 0°; C5-C6-C7-F8 -83°; hydrogen bond O3-H···N11 2.29 Å,0.00
2,H12-O1-B2-O3 0°; O1-B2-O3-H13 180°; O1-B2-N4-C5 0°; C5-C6-C7-F8 120°; hydrogen bond O3-H···N11 2.30 Å,8.26